Conformers (calculated, isolated molecules, atoms numbered as in the SMILES, hydrogens last, ±0.1 kcal/mol):

Cc1cccc2cc(C(C)C)[nH]c12

| conformer | shape | ΔE (kcal/mol) |
| --- | --- | --- |
| 1 | C7-C8-C9-C10 119° | 0.00 |
| 2 | C7-C8-C9-C10 62° | 1.93 |

Cc1cccc2cc(C=O)[nH]c12

| conformer | shape | ΔE (kcal/mol) |
| --- | --- | --- |
| 1 | C7-C8-C9-O10 -180° | 0.00 |
| 2 | C7-C8-C9-O10 0° | 4.25 |